**Bond dissociation enthalpies, calculated (gas phase, 298.15 K, some bonds left out, ±0.02 eV)**

**C#CC1(C)CCCCC1**

{"bond": "C-C", "radicals_formed": "[C]#C + C[C]1CCCCC1", "bond_dissociation_enthalpy_ev": 5.344}
{"bond": "C-C", "radicals_formed": "C#C[C]1CCCCC1 + [CH3]", "bond_dissociation_enthalpy_ev": 3.381}
{"bond": "C-H", "radicals_formed": "[C]#CC1(C)CCCCC1 + [H]", "bond_dissociation_enthalpy_ev": 5.761}
{"bond": "C-H", "radicals_formed": "C#CC1([CH2])CCCCC1 + [H]", "bond_dissociation_enthalpy_ev": 4.474}
{"bond": "C-H", "radicals_formed": "C#CC1(C)[CH]CCCC1 + [H]", "bond_dissociation_enthalpy_ev": 4.345}
{"bond": "C-H", "radicals_formed": "C#CC1(C)C[CH]CCC1 + [H]", "bond_dissociation_enthalpy_ev": 4.310}
{"bond": "C-H", "radicals_formed": "C#CC1(C)CC[CH]CC1 + [H]", "bond_dissociation_enthalpy_ev": 4.293}

**OC1CCN(F)C1**

{"bond": "C-O", "radicals_formed": "[OH] + FN1C[CH]CC1", "bond_dissociation_enthalpy_ev": 4.033}
{"bond": "F-N", "radicals_formed": "OC1CC[N]C1 + [F]", "bond_dissociation_enthalpy_ev": 2.964}
{"bond": "O-H", "radicals_formed": "[O]C1CCN(F)C1 + [H]", "bond_dissociation_enthalpy_ev": 4.522}
{"bond": "C-H", "radicals_formed": "O[C]1CCN(F)C1 + [H]", "bond_dissociation_enthalpy_ev": 4.148}
{"bond": "C-H", "radicals_formed": "OC1[CH]CN(F)C1 + [H]", "bond_dissociation_enthalpy_ev": 4.309}